## Computed vibrations (isolated molecules, harmonic)

### CO[C@H]1C=C[C@@H](c2ccc(N)cc2)C=C1, C13H15NO

Harmonic vibrations (cm^-1): 23, 41, 73, 116, 124, 184, 205, 247, 264, 274, 312, 362, 379, 395, 416, 479, 499, 546, 558, 578, 624, 649, 651, 730, 737, 752, 828, 830, 844, 872, 925, 928, 943, 949, 972, 990, 1000, 1012, 1028, 1034, 1092, 1117, 1126, 1143, 1178, 1188, 1197, 1210, 1220, 1224, 1260, 1304, 1338, 1346, 1359, 1364, 1365, 1408, 1440, 1471, 1472, 1496, 1522, 1556, 1634, 1657, 1674, 1681, 1726, 3000, 3005, 3035, 3065, 3139, 3153, 3154, 3164, 3167, 3174, 3176, 3181, 3184, 3566, 3667
Zero-point energy: 158.6 kcal/mol
Entropy at 298.15 K (vibrations below 60 cm^-1 counted as 60): 482.5 J/(mol K)
Rotational constants (GHz): 1.412, 0.318, 0.288

### CO[C@H]1C=C[C@H](c2ccc(N)cc2)C=C1, C13H15NO

Harmonic vibrations (cm^-1): 25, 28, 60, 95, 102, 162, 211, 227, 270, 300, 304, 363, 394, 406, 418, 468, 508, 530, 542, 572, 635, 650, 671, 725, 736, 768, 828, 830, 844, 872, 914, 928, 939, 948, 971, 992, 997, 1009, 1028, 1034, 1092, 1121, 1124, 1143, 1178, 1187, 1197, 1210, 1220, 1224, 1259, 1304, 1342, 1347, 1358, 1366, 1371, 1411, 1440, 1471, 1473, 1496, 1522, 1556, 1634, 1656, 1674, 1682, 1724, 2998, 3013, 3038, 3073, 3140, 3153, 3154, 3163, 3166, 3174, 3176, 3180, 3182, 3565, 3667
Zero-point energy: 158.6 kcal/mol
Entropy at 298.15 K (vibrations below 60 cm^-1 counted as 60): 487.3 J/(mol K)
Rotational constants (GHz): 2.068, 0.265, 0.258

### CO[C@H]1C=C[C@H](c2ccc([N+](=O)[O-])cc2)C=C1, C13H13NO3

Harmonic vibrations (cm^-1): 18, 26, 48, 57, 93, 96, 142, 187, 204, 273, 290, 299, 360, 370, 417, 449, 463, 505, 533, 534, 572, 612, 638, 706, 709, 743, 756, 780, 851, 857, 872, 879, 914, 928, 940, 983, 994, 996, 997, 1011, 1030, 1035, 1119, 1121, 1127, 1134, 1180, 1187, 1196, 1211, 1220, 1224, 1261, 1337, 1343, 1352, 1366, 1370, 1386, 1411, 1438, 1450, 1474, 1497, 1521, 1532, 1585, 1646, 1656, 1684, 1726, 3005, 3014, 3040, 3075, 3144, 3156, 3157, 3178, 3179, 3184, 3186, 3233, 3233
Zero-point energy: 149.7 kcal/mol
Entropy at 298.15 K (vibrations below 60 cm^-1 counted as 60): 516.0 J/(mol K)
Rotational constants (GHz): 1.736, 0.184, 0.178